**Reaction energies (calculated, gas phase, 298.15 K, ±3 kJ/mol)**

reaction: reaction enthalpy (kJ/mol) | ΔG (kJ/mol)
- CN(CN)C(=O)CCO -> C=CC(=O)N(C)CN + O: 50.1 | -0.3
- CN(CN)C(=O)CCO + C -> CCC(=O)N(C)CN + CO: 35.3 | 23.0
- CN(CN)C(=O)CCO + ClCl -> CN(C(=O)CCO)C(N)Cl + Cl: -136.3 | -132.7
- CN(CN)C(=O)CCO -> CN(CN)C(=O)CC=O + [H][H]: 86.1 | 49.0
- CCOC1OCCC1SCc1cnc(O)nn1 + ClCl -> CCOC1OC(Cl)CC1SCc1cnc(O)nn1 + Cl: -136.0 | -132.2
- CCOC1OCCC1SCc1cnc(O)nn1 + ClCl -> CCOC1OCCC1(Cl)SCc1cnc(O)nn1 + Cl: -115.9 | -111.6
- CCOC1OCCC1SCc1cnc(O)nn1 + OO -> CCOC1OCCC1S(=O)Cc1cnc(O)nn1 + O: -220.7 | -214.6
- CCOC1OCCC1SCc1cnc(O)nn1 + C -> CCOC1OCCC1SC + Cc1cnc(O)nn1: 16.1 | -1.4
- CC(C)(C)CCC(F)CCl + C -> CC(F)CCl + CCC(C)(C)C: 11.2 | 1.0
- CC(C)(C)CCC(F)CCl + O -> CC(C)(C)CCC(F)CO + Cl: 18.7 | 20.4
- CC(C)(C)CCC(F)CCl + ClCl -> CC(C)(CCl)CCC(F)CCl + Cl: -121.7 | -117.7
- CC(C)(C)CCC(F)CCl + C -> CC(C)(C)C + CCC(F)CCl: 6.2 | 2.3
- C=CC(=O)CC(C)(C)C + [H][H] -> C=CC(O)CC(C)(C)C: -50.4 | -14.7
- C=CC(=O)CC(C)(C)C + Cl -> CC(Cl)C(=O)CC(C)(C)C: -61.7 | -17.0
- C=CC(=O)CC(C)(C)C + C -> C=CC(C)=O + CC(C)(C)C: 3.2 | -1.3
- C=CC(=O)CC(C)(C)C + Br -> CC(Br)C(=O)CC(C)(C)C: -72.8 | -27.6
- NCC(c1ccc(NN)cc1)C1(C(F)F)CCN1 + C -> CC1(C(F)F)CCN1 + NCCc1ccc(NN)cc1: 12.2 | -1.9
- NCC(c1ccc(NN)cc1)C1(C(F)F)CCN1 + ClCl -> NCC(c1ccc(NN)cc1)C1(C(F)F)CC(Cl)N1 + Cl: -140.7 | -135.2
- NCC(c1ccc(NN)cc1)C1(C(F)F)CCN1 + ClCl -> NCC(c1ccc(NN)c(Cl)c1)C1(C(F)F)CCN1 + Cl: -124.3 | -120.8
- NCC(c1ccc(NN)cc1)C1(C(F)F)CCN1 + ClCl -> NCC(c1ccc(NN)cc1Cl)C1(C(F)F)CCN1 + Cl: -110.4 | -104.4
- C=CCC1CCC=CC1Cl + Cl -> ClCCCC1CCC=CC1Cl: -59.9 | -16.0
- C=CCC1CCC=CC1Cl + Cl -> C=CCC1CCCC(Cl)C1Cl: -64.2 | -17.9
- C=CCC1CCC=CC1Cl + ClCl -> C=CC(Cl)C1CCC=CC1Cl + Cl: -125.7 | -122.8
- C=CCC1CCC=CC1Cl + O -> C=CCC1CCC=CC1O + Cl: 23.8 | 24.2